A relaxed molecule: computed positions (Å); atoms in no particular order

Positions:
C1 0.794 -0.663 -0.677
Cl2 5.461 0.026 -2.698
C3 -3.993 0.471 2.193
C4 3.021 -0.282 -1.621
H5 3.033 -1.284 -2.032
H6 0.823 -1.660 -1.101
H7 -1.928 2.122 1.878
C8 -2.605 -1.039 0.850
H9 1.870 1.145 -0.472
C10 -0.618 0.905 0.697
C11 -0.420 -0.331 0.065
N12 -4.968 0.698 2.776
H13 -1.295 -2.249 -0.325
C14 -1.432 -1.291 0.156
C15 4.073 0.520 -1.813
H16 4.132 1.528 -1.432
H17 0.144 1.670 0.648
C18 -2.785 0.196 1.473
C19 1.857 0.140 -0.875
H20 -3.380 -1.789 0.913
C21 -1.784 1.168 1.393

Bonds of each atom but hydrogen, with their lengths:
C1: H6 1.084, C11 1.461, C19 1.347
Cl2: C15 1.719
C3: N12 1.158, C18 1.433
C4: H5 1.083, C15 1.337, C19 1.446
C8: C14 1.386, C18 1.395, H20 1.080
C10: C11 1.402, H17 1.081, C21 1.383
C11: C1 1.461, C10 1.402, C14 1.398
N12: C3 1.158
C14: C8 1.386, C11 1.398, H13 1.081
C15: Cl2 1.719, C4 1.337, H16 1.079
C18: C3 1.433, C8 1.395, C21 1.398
C19: C1 1.347, C4 1.446, H9 1.083
C21: H7 1.080, C10 1.383, C18 1.398

Double bonds: C1=C19, C4=C15
Triple bond: C3#N12
Aromatic bonds: C8:C14, C8:C18, C10:C11, C10:C21, C11:C14, C18:C21

C1=C19 E: C11 and C4 on opposite sides
C4=C15 E: C19 and Cl2 on opposite sides

SMILES: N#Cc1ccc(/C=C/C=C/Cl)cc1

Atoms in the order of the SMILES: N12, C3, C18, C8, C14, C11, C1, C19, C4, C15, Cl2, C10, C21